# Conformers, calculated (isolated molecules, atoms numbered as in the SMILES, hydrogens last, ±0.4 kJ/mol)

## COCOC(=O)[C@H](N)C(C)(C)C

| conformer | shape | energy above the lowest (kJ/mol) |
| --- | --- | --- |
| 1 | C1-O2-C3-O4 75°; O2-C3-O4-C5 -103°; C3-O4-C5-O6 2°; O4-C5-C7-N8 -139°; C5-C7-N8-H19 72° | 0.0 |
| 2 | C1-O2-C3-O4 -70°; O2-C3-O4-C5 173°; C3-O4-C5-O6 4°; O4-C5-C7-N8 -143°; C5-C7-N8-H19 72° | 0.2 |
| 3 | C1-O2-C3-O4 76°; O2-C3-O4-C5 -103°; C3-O4-C5-O6 1°; O4-C5-C7-N8 37°; C5-C7-N8-H19 -49° | 4.2 |
| 4 | C1-O2-C3-O4 71°; O2-C3-O4-C5 177°; C3-O4-C5-O6 1°; O4-C5-C7-N8 -136°; C5-C7-N8-H19 -170° | 5.6 |
| 5 | C1-O2-C3-O4 70°; O2-C3-O4-C5 176°; C3-O4-C5-O6 0°; O4-C5-C7-N8 44°; C5-C7-N8-H19 -49° | 5.7 |

## COCOC(=O)[C@H](N)C(C)C

| conformer | shape | energy above the lowest (kJ/mol) |
| --- | --- | --- |
| 1 | C1-O2-C3-O4 67°; O2-C3-O4-C5 82°; C3-O4-C5-O6 7°; O4-C5-C7-N8 -168°; C5-C7-N8-H18 -42° | 0.0 |
| 2 | C1-O2-C3-O4 70°; O2-C3-O4-C5 176°; C3-O4-C5-O6 1°; O4-C5-C7-N8 -168°; C5-C7-N8-H18 -42° | 3.5 |
| 3 | C1-O2-C3-O4 83°; O2-C3-O4-C5 -97°; C3-O4-C5-O6 3°; O4-C5-C7-N8 63°; C5-C7-N8-H18 -56° | 5.7 |
| 4 | C1-O2-C3-O4 -70°; O2-C3-O4-C5 177°; C3-O4-C5-O6 4°; O4-C5-C7-N8 -145°; C5-C7-N8-H18 -45° | 6.0 |
| 5 | C1-O2-C3-O4 -68°; O2-C3-O4-C5 -86°; C3-O4-C5-O6 -3°; O4-C5-C7-N8 -160°; C5-C7-N8-H18 -39° | 7.6 |

## COCOC(=O)[C@H](N)Cc1ccccc1

| conformer | shape | energy above the lowest (kJ/mol) |
| --- | --- | --- |
| 1 | C1-O2-C3-O4 71°; O2-C3-O4-C5 -170°; C3-O4-C5-O6 -5°; O4-C5-C7-N8 15°; C5-C7-N8-H22 -56° | 0.0 |
| 2 | C1-O2-C3-O4 67°; O2-C3-O4-C5 87°; C3-O4-C5-O6 5°; O4-C5-C7-N8 -125°; C5-C7-N8-H22 -172° | 1.5 |
| 3 | C1-O2-C3-O4 -76°; O2-C3-O4-C5 102°; C3-O4-C5-O6 -4°; O4-C5-C7-N8 10°; C5-C7-N8-H22 -58° | 3.1 |
| 4 | C1-O2-C3-O4 69°; O2-C3-O4-C5 88°; C3-O4-C5-O6 0°; O4-C5-C7-N8 10°; C5-C7-N8-H22 -59° | 4.5 |
| 5 | C1-O2-C3-O4 71°; O2-C3-O4-C5 -179°; C3-O4-C5-O6 -1°; O4-C5-C7-N8 167°; C5-C7-N8-H22 159° | 7.9 |

## COCOC(=O)[C@H](N)F

| conformer | shape | energy above the lowest (kJ/mol) |
| --- | --- | --- |
| 1 | C1-O2-C3-O4 74°; O2-C3-O4-C5 -103°; C3-O4-C5-O6 0°; O4-C5-C7-N8 -146°; C5-C7-N8-H16 -175° | 0.0 |
| 2 | C1-O2-C3-O4 -71°; O2-C3-O4-C5 177°; C3-O4-C5-O6 2°; O4-C5-C7-N8 -151°; C5-C7-N8-H16 -174° | 1.1 |
| 3 | C1-O2-C3-O4 -67°; O2-C3-O4-C5 -83°; C3-O4-C5-O6 -5°; O4-C5-C7-N8 54°; C5-C7-N8-H16 176° | 2.0 |
| 4 | C1-O2-C3-O4 -180°; O2-C3-O4-C5 -179°; C3-O4-C5-O6 1°; O4-C5-C7-N8 -146°; C5-C7-N8-H16 -175° | 15.0 |

## COCOC(=O)[C@H](N)S

| conformer | shape | energy above the lowest (kJ/mol) |
| --- | --- | --- |
| 1 | C1-O2-C3-O4 72°; O2-C3-O4-C5 177°; C3-O4-C5-O6 3°; O4-C5-C7-N8 -157°; C5-C7-N8-H16 -167° | 0.0 |
| 2 | C1-O2-C3-O4 -72°; O2-C3-O4-C5 176°; C3-O4-C5-O6 0°; O4-C5-C7-N8 48°; C5-C7-N8-H16 -61° | 0.9 |
| 3 | C1-O2-C3-O4 66°; O2-C3-O4-C5 79°; C3-O4-C5-O6 11°; O4-C5-C7-N8 -150°; C5-C7-N8-H16 -48° | 1.6 |
| 4 | C1-O2-C3-O4 -72°; O2-C3-O4-C5 174°; C3-O4-C5-O6 -1°; O4-C5-C7-N8 29°; C5-C7-N8-H16 -178° | 3.1 |
| 5 | C1-O2-C3-O4 -70°; O2-C3-O4-C5 179°; C3-O4-C5-O6 3°; O4-C5-C7-N8 -176°; C5-C7-N8-H16 -52° | 5.0 |

## COCOC(=O)[C@H](N)S(C)(=O)=O

| conformer | shape | energy above the lowest (kJ/mol) |
| --- | --- | --- |
| 1 | C1-O2-C3-O4 74°; O2-C3-O4-C5 -108°; C3-O4-C5-O6 -3°; O4-C5-C7-N8 15°; C5-C7-N8-H19 -49° | 0.0 |
| 2 | C1-O2-C3-O4 73°; O2-C3-O4-C5 -136°; C3-O4-C5-O6 -6°; O4-C5-C7-N8 19°; C5-C7-N8-H19 -48° | 1.2 |
| 3 | C1-O2-C3-O4 64°; O2-C3-O4-C5 76°; C3-O4-C5-O6 5°; O4-C5-C7-N8 -170°; C5-C7-N8-H19 -159° | 4.5 |
| 4 | C1-O2-C3-O4 -70°; O2-C3-O4-C5 177°; C3-O4-C5-O6 -1°; O4-C5-C7-N8 17°; C5-C7-N8-H19 -52° | 4.8 |
| 5 | C1-O2-C3-O4 71°; O2-C3-O4-C5 -178°; C3-O4-C5-O6 2°; O4-C5-C7-N8 -136°; C5-C7-N8-H19 -168° | 7.7 |